**Computed geometry (gas phase, Å, at the energy minimum)**

C[Si](C)(C)[C@@H]1CC[C@@H]2Sc3snnc3[C@H]21, C10H16N2S2Si

Rotational constants (GHz): 0.710, 0.316, 0.238

31
C[Si](C)(C)[C@@H]1CC[C@@H]2Sc3snnc3[C@H]21
C -0.62 -1.78 1.47
H -1.15 1.83 -1.11
H 1.08 2.31 -2.38
S -1.30 -3.57 3.05
C 2.77 -0.47 -0.03
C -0.93 -0.58 0.62
H -2.23 -1.72 -0.61
C 1.83 1.58 -2.10
C -1.77 -2.32 2.02
C 1.27 2.05 0.87
H 2.52 -1.02 0.87
H -1.01 0.28 1.30
C -0.23 -0.13 -0.66
H -0.08 -1.00 -1.29
C -1.34 0.77 -1.29
H 0.45 2.74 0.68
C -2.70 0.38 -0.64
Si 1.43 0.75 -0.47
H 1.11 1.59 1.85
H 3.72 0.04 0.12
H 2.19 2.64 0.94
H -1.36 0.64 -2.37
N 0.35 -3.31 2.74
C -2.33 -0.89 0.10
H 1.90 0.84 -2.90
H 2.79 2.09 -2.04
N 0.53 -2.34 1.90
S -3.27 -1.58 1.51
H 2.90 -1.20 -0.84
H -3.03 1.14 0.07
H -3.49 0.23 -1.37

C[Si](C)(C)[C@@H]1CC[C@H]2Sc3snnc3[C@@H]12, C10H16N2S2Si

Rotational constants (GHz): 0.745, 0.306, 0.245

31
C[Si](C)(C)[C@@H]1CC[C@H]2Sc3snnc3[C@@H]12
H -0.64 1.28 -2.75
H -0.74 1.23 0.29
N -2.89 -0.18 -0.90
H 0.05 -2.20 1.98
H 1.65 -0.04 1.70
H 3.04 -0.72 -1.99
S -4.68 -1.05 0.58
H 2.65 2.39 -1.91
N -4.17 -0.23 -0.83
H -0.42 -0.46 -2.79
C -0.27 -0.17 2.67
H 0.92 1.54 1.99
C -0.79 -0.92 0.40
C 0.12 0.49 -2.71
C -0.00 0.42 0.34
H 1.30 3.06 -1.00
H -0.37 -1.67 -0.27
C -2.26 -0.78 0.14
S -2.31 -2.11 2.41
H 3.01 -0.76 -0.24
H 0.16 -0.42 3.64
H -1.14 0.47 2.83
C 0.70 0.51 1.71
H 0.75 0.58 -3.60
C 2.01 2.23 -1.04
Si 1.13 0.59 -1.15
H 1.91 -1.78 -1.17
C 2.39 -0.80 -1.13
H 2.64 2.28 -0.16
C -0.69 -1.41 1.88
C -3.09 -1.34 1.07

CC(C)(C)N1C[C@@H](/C=N/O)C[C@H]1C(=O)O/C=C/c1ccccc1, C18H24N2O3

Rotational constants (GHz): 0.398, 0.109, 0.093

47
CC(C)(C)N1C[C@@H](/C=N/O)C[C@H]1C(=O)O/C=C/c1ccccc1
H 0.72 -2.57 1.10
H -0.25 3.12 1.98
C 3.82 -1.81 -0.22
H -3.00 5.25 5.17
C -2.12 4.01 3.65
H -5.69 2.71 3.01
H -1.12 4.38 3.83
O -1.01 -0.81 -0.24
C -3.63 2.59 2.44
C -1.17 2.55 1.92
C -2.32 3.04 2.67
H 0.30 1.14 -2.41
C 2.41 -3.83 -0.63
H 1.39 -4.21 -0.73
H 1.66 -2.79 -3.00
H 1.38 -0.47 -4.32
H 2.31 -2.79 1.84
O -2.27 -1.62 -4.58
C -0.40 -1.22 -3.48
N 1.54 -1.64 -1.24
H 4.40 -2.35 0.53
C 1.88 -1.78 -2.65
H -1.99 0.75 1.06
H -0.93 -1.62 -2.62
H 2.92 -4.39 0.15
H 2.05 0.98 -2.55
C 1.25 -0.25 -0.96
C -4.69 3.07 3.20
H 2.94 -4.00 -1.57
C -0.06 -0.08 -0.20
N -0.95 -1.13 -4.62
H -2.56 -1.49 -5.48
C -4.47 4.03 4.18
H 3.84 -0.75 0.05
C 2.38 -2.35 -0.26
O -0.02 1.08 0.51
C -1.17 1.44 1.18
C 1.13 0.43 -2.35
H 2.02 0.25 -0.37
H 4.32 -1.93 -1.18
H 1.75 -1.17 1.46
H -5.30 4.41 4.77
H 2.94 -1.57 -2.87
C -3.18 4.50 4.41
H -3.82 1.86 1.67
C 1.75 -2.21 1.12
C 1.01 -0.74 -3.33

O=C(O)C[C@@H]([SiH3])Br, C3H7BrO2Si

Rotational constants (GHz): 1.799, 0.958, 0.708

14
O=C(O)C[C@@H]([SiH3])Br
Br -0.68 0.80 -2.09
H 2.56 2.52 0.91
O 2.43 0.64 -0.38
H -1.40 -2.48 0.73
H -0.51 1.09 0.87
C -0.22 -0.44 -0.64
H -2.83 -0.64 0.12
H 0.39 -0.32 1.42
O 1.68 2.16 1.09
C 0.24 0.36 0.57
H 0.62 -1.01 -1.03
H -2.10 -2.21 -1.57
C 1.56 1.05 0.34
Si -1.73 -1.51 -0.33

CP(C)n1cnc(N)n1, C4H9N4P

Rotational constants (GHz): 2.968, 0.883, 0.825

18
CP(C)n1cnc(N)n1
N 0.22 -0.08 0.70
C 0.32 2.27 -0.66
C 0.10 -0.59 1.94
C -1.41 -1.40 0.75
H 1.16 -0.18 -1.94
H 2.58 -0.72 -1.02
H 0.77 -0.33 2.74
N -0.91 -1.43 2.02
N -2.46 -2.20 0.37
P 1.42 1.05 0.15
H 2.65 0.81 -1.90
H -2.95 -1.87 -0.44
H -0.38 1.77 -1.34
H -0.23 2.82 0.10
C 2.00 0.15 -1.33
N -0.78 -0.60 -0.09
H -3.06 -2.44 1.14
H 0.94 2.97 -1.21

O=C(O)N(F)c1ccncc1, C6H5FN2O2

Rotational constants (GHz): 2.599, 0.764, 0.601

16
O=C(O)N(F)c1ccncc1
H -3.26 1.33 0.08
C -0.19 -0.05 0.22
C -2.18 1.26 0.12
H -2.18 -0.88 0.18
C 0.53 1.14 0.22
O 2.50 -0.79 -0.55
C 1.66 -1.61 -0.31
N 0.46 -1.29 0.31
H 2.65 -3.04 -0.90
H 0.35 3.27 0.16
N -1.52 2.42 0.11
C -1.58 0.01 0.17
F -0.44 -2.34 0.30
O 1.77 -2.92 -0.53
C -0.18 2.33 0.16
H 1.61 1.15 0.26